CH4 on small clusters, the lowest of 8 relaxations from just above the surface (from a machine-learned potential, ±0.6 kcal/mol), calculated:

| on | energy gained (kcal/mol) | outcome |
| --- | --- | --- |
| a flake of graphene (C54H18) | 3.0 | stays whole |
| block of (CaO)36 | 3.3 | stays whole |
| block of (MgO)36 | 2.6 | stays whole |
| block of (NaCl)36 | 2.7 | stays whole |
| block of (LiF)36 | 1.9 | stays whole |

---

H2S on small clusters, the lowest of 8 relaxations from just above the surface (±0.6 kcal/mol):

| on | energy gained (kcal/mol) | outcome |
| --- | --- | --- |
| block of (NaCl)36 | 5.6 | stays whole |
| block of (LiF)36 | 3.2 | stays whole |
| block of (CaO)36 | 30.3 | reacts |
| a flake of graphene (C54H18) | 4.1 | stays whole |
| block of (MgO)36 | 14.0 | stays whole |

---

NH3 on small clusters, the lowest of 8 relaxations from just above the surface (±0.03 eV):

on                            energy gained (eV)  outcome
block of (CaO)36              0.67                stays whole
block of (NaCl)36             0.44                stays whole
block of (LiF)36              0.40                stays whole
a flake of graphene (C54H18)  0.13                stays whole
block of (MgO)36              0.57                stays whole

---

Ne on small clusters, the lowest of 8 relaxations from just above the surface (machine-learned potential, ±3 kJ/mol):

| on | energy gained (kJ/mol) | outcome |
| --- | --- | --- |
| a flake of graphene (C54H18) | 3 | stays whole |
| block of (LiF)36 | 3 | stays whole |
| block of (CaO)36 | 2 | stays whole |
| block of (MgO)36 | 2 | stays whole |
| block of (NaCl)36 | 3 | stays whole |